Calculated deprotonation enthalpy by substituent (gas phase, 298.15 K, from a machine-learned potential, ±0.6 kcal/mol)

substituent,molecule,product,deprotonation enthalpy (kcal/mol)
methylsulfonyl,CS(=O)(=O)C(O)(O)Cc1ccc(Cl)cc1,CS(=O)(=O)C([O-])(O)Cc1ccc(Cl)cc1,330.1
cyanomethyl,N#CCC(O)(O)Cc1ccc(Cl)cc1,N#CCC([O-])(O)Cc1ccc(Cl)cc1,343.2
carbamoyl,NC(=O)C(O)(O)Cc1ccc(Cl)cc1,NC(=O)C([O-])(O)Cc1ccc(Cl)cc1,343.7
ethynyl,C#CC(O)(O)Cc1ccc(Cl)cc1,C#CC([O-])(O)Cc1ccc(Cl)cc1,348.4
2-hydroxyethyl,OCCC(O)(O)Cc1ccc(Cl)cc1,[O-]C(O)(CCO)Cc1ccc(Cl)cc1,348.5
H,OC(O)Cc1ccc(Cl)cc1,[O-]C(O)Cc1ccc(Cl)cc1,355.5